Geometry and vibrations, calculated (gas phase, Å, at the energy minimum)

**Sc1nnnn1CCC[C@H]1S[C@H]2CC[C@H]2[C@@H]2CCC[C@H]21, C14H22N4S2**

Harmonic vibrations (cm^-1): 12, 19, 36, 53, 68, 86, 111, 135, 160, 187, 195, 225, 235, 239, 260, 281, 312, 334, 375, 383, 396, 410, 472, 498, 507, 529, 586, 625, 659, 688, 692, 707, 725, 737, 778, 815, 840, 883, 892, 907, 914, 922, 927, 934, 953, 965, 980, 1003, 1012, 1018, 1023, 1048, 1055, 1065, 1089, 1096, 1102, 1114, 1128, 1138, 1156, 1186, 1194, 1210, 1212, 1229, 1233, 1245, 1248, 1258, 1268, 1270, 1284, 1295, 1304, 1309, 1317, 1325, 1327, 1334, 1341, 1355, 1361, 1387, 1394, 1400, 1410, 1416, 1453, 1483, 1486, 1489, 1491, 1496, 1500, 1505, 1517, 1520, 2714, 2998, 3015, 3034, 3044, 3046, 3048, 3057, 3060, 3060, 3063, 3071, 3072, 3076, 3090, 3091, 3099, 3103, 3116, 3118, 3137, 3138
Zero-point energy: 223.0 kcal/mol
Entropy at 298.15 K (vibrations below 60 cm^-1 counted as 60): 589.6 J/(mol K)
Rotational constants (GHz): 0.521, 0.167, 0.145

42
Sc1nnnn1CCC[C@H]1S[C@H]2CC[C@H]2[C@@H]2CCC[C@H]21
H 0.8564 2.8264 1.7212
H -2.0030 2.5292 0.6689
C 1.2320 -0.5474 -1.8190
H 2.4791 -2.2015 -2.4192
H 0.2210 -2.4966 3.0722
H -1.6828 6.0074 -1.7318
N 1.5597 3.2926 -0.6416
S 0.6083 -0.3437 2.3180
H -0.4314 4.0268 1.7925
H -2.2276 -2.3651 2.9373
H -0.2620 -3.3018 -2.1354
C -0.0371 3.1882 1.2188
C -0.6487 0.9467 0.1586
H -0.8654 -1.7037 -0.5566
H 2.0622 -1.2304 0.0283
H -2.1301 -1.4990 1.3934
H 2.0476 0.1451 -2.0243
S -1.7454 5.2693 -0.6183
N 1.6180 3.8575 -1.7977
N 0.4057 3.7003 -0.0682
H -1.8668 -3.7666 0.3581
C 0.5919 -2.9009 -1.5908
C 1.0870 -0.8853 -0.3361
N 0.5243 4.6294 -2.0246
C -0.1356 -1.9757 2.1829
H -1.3092 1.7147 2.0646
C -1.6486 -2.2429 2.0250
C -0.2131 4.5108 -0.9382
H 0.9988 -3.5096 1.0055
C -1.0846 2.0921 1.0667
H -1.1766 -4.3795 1.8766
H -0.5039 1.3346 -0.8531
C -1.2604 -3.5111 1.2255
H -1.4689 0.2302 0.1009
C 0.6417 0.2451 0.5886
H 1.1282 -1.9423 -3.5064
H 1.1971 -3.7527 -1.2776
C 0.1419 -2.0871 -0.3607
H 0.3106 -0.0949 -2.1914
H 1.4450 0.9845 0.6056
C 0.1195 -2.8667 0.9415
C 1.4251 -1.9264 -2.4596

**Sc1nnoc1CN[C@]12CCN[C@H]1CCO2, C9H14N4O2S**

Harmonic vibrations (cm^-1): 29, 36, 63, 90, 137, 146, 183, 204, 226, 239, 269, 292, 369, 375, 395, 429, 495, 504, 583, 591, 620, 638, 654, 672, 688, 736, 753, 818, 838, 846, 872, 903, 954, 961, 964, 983, 991, 997, 1028, 1049, 1077, 1085, 1119, 1127, 1150, 1160, 1179, 1201, 1219, 1232, 1237, 1275, 1293, 1313, 1335, 1351, 1359, 1362, 1384, 1392, 1400, 1441, 1462, 1481, 1486, 1489, 1516, 1519, 1537, 1612, 2666, 3033, 3051, 3052, 3057, 3068, 3097, 3110, 3115, 3124, 3131, 3136, 3517, 3560
Zero-point energy: 151.7 kcal/mol
Entropy at 298.15 K (vibrations below 60 cm^-1 counted as 60): 500.5 J/(mol K)
Rotational constants (GHz): 0.875, 0.347, 0.316

30
Sc1nnoc1CN[C@]12CCN[C@H]1CCO2
C 3.1046 -0.6971 0.3322
C -1.9009 0.6416 0.2466
N 3.6601 -0.1127 2.3448
C 1.7806 1.4552 -0.3527
N 3.7446 -1.0363 1.5093
H -3.3568 0.7295 -1.1765
H -1.5646 -2.0826 0.7617
H -2.8976 -0.3989 1.8775
H 2.2245 2.4499 -0.3225
C -0.6199 0.1807 -1.7637
H 1.6803 -2.0998 -0.7746
C 2.5980 0.5515 0.5099
C -1.9333 -0.5949 -1.7916
S 2.9521 -1.7626 -1.0384
H -0.7218 1.1332 -2.2857
N 0.3781 1.5697 0.0310
H 0.3103 1.7999 1.0151
H -2.1341 1.6978 0.3649
H -1.4489 0.5100 2.3540
H -0.4872 -1.7019 2.1209
C -0.9995 -1.2882 1.2549
O -0.0072 -0.7767 0.3565
O 2.9042 0.9668 1.7344
C -1.8964 -0.1073 1.5725
H 1.8402 1.0930 -1.3768
N -2.7825 0.0155 -0.7539
H -1.7523 -1.6412 -1.5426
C -0.4604 0.4440 -0.2730
H -2.4348 -0.5645 -2.7560
H 0.2204 -0.3735 -2.1780

**Sc1nnoc1CN[C@]12CCN[C@@H]1CCO2, C9H14N4O2S**

Harmonic vibrations (cm^-1): 23, 42, 77, 97, 129, 159, 173, 203, 231, 256, 264, 288, 357, 367, 402, 458, 496, 524, 584, 610, 625, 632, 655, 687, 699, 731, 787, 815, 829, 850, 878, 916, 933, 948, 960, 979, 985, 999, 1013, 1061, 1088, 1116, 1131, 1144, 1179, 1180, 1187, 1192, 1233, 1238, 1247, 1266, 1286, 1294, 1300, 1327, 1372, 1376, 1380, 1398, 1429, 1431, 1438, 1470, 1481, 1497, 1501, 1522, 1531, 1618, 2669, 2950, 3012, 3035, 3069, 3079, 3089, 3091, 3100, 3123, 3132, 3152, 3551, 3562
Zero-point energy: 151.8 kcal/mol
Entropy at 298.15 K (vibrations below 60 cm^-1 counted as 60): 497.4 J/(mol K)
Rotational constants (GHz): 0.907, 0.337, 0.313

30
Sc1nnoc1CN[C@]12CCN[C@@H]1CCO2
C 0.9377 -3.1122 -0.4517
C -0.3139 1.8813 -0.3988
O -1.2278 -3.0870 -0.7317
H -1.3924 -1.9573 1.6308
H 0.8379 0.4573 2.3559
N -0.9168 -0.2981 0.4748
N -1.1411 2.4202 0.6642
H 1.7768 1.5749 1.3623
C 0.7798 1.1789 1.5443
H -0.7629 2.0976 -2.5314
C -0.2334 2.3300 1.8512
C -0.2330 -2.5819 -0.0077
H -1.7574 0.8996 -1.6737
N -0.6210 -3.9951 -1.6699
N 0.6167 -3.9753 -1.4817
H -0.8232 2.1278 2.7432
H -1.4203 3.3772 0.5018
C -0.5493 -1.5834 1.0513
H 2.5815 -1.5295 -0.3120
H -0.1240 -0.6864 -2.2709
C 0.1950 0.6180 0.2563
H 0.5789 2.5006 -0.5725
H 0.3103 3.2628 2.0142
O 1.0437 0.0789 -0.7210
C -0.7720 1.3502 -1.7416
H 0.3199 -1.5306 1.7159
S 2.5719 -2.8120 0.0811
C 0.3193 0.2631 -1.9746
H 1.0589 0.5624 -2.7130
H -1.6396 0.1678 1.0050

**Sc1nnsn1, CHN3S2**

Harmonic vibrations (cm^-1): 214, 262, 275, 457, 542, 641, 715, 809, 861, 937, 988, 1174, 1279, 1440, 2715
Zero-point energy: 19.0 kcal/mol
Entropy at 298.15 K (vibrations below 60 cm^-1 counted as 60): 315.6 J/(mol K)
Rotational constants (GHz): 7.869, 1.685, 1.388

7
Sc1nnsn1
N 0.0911 0.9013 0.4885
S -0.2423 0.9899 -1.8985
H 0.2812 -1.0078 2.1375
N -0.0183 1.7715 -0.4612
S 0.1028 -1.7601 1.0460
C -0.0139 -0.3790 -0.0083
N -0.2007 -0.5158 -1.3041